A distorted molecule: calculated positions (bohr), displacements from the relaxed shape (bohr), forces (hartree/bohr, ±0.00018) and work on the way back, half of force times distance (hartree); atoms in the order of the SMILES, hydrogens last

O=C/C=C/C=C/C=C\CO

20
positions, displacements, forces, work
O -5.926 3.431 8.021 0.000 0.000 0.000 0.0000 -0.0001 -0.0005 0.0000
C -5.305 2.580 5.985 0.000 0.000 0.000 0.0001 0.0003 0.0008 0.0000
C -2.689 2.144 5.219 0.000 0.000 0.000 0.0004 -0.0005 -0.0011 0.0000
C -2.159 1.166 2.927 0.000 0.000 0.000 -0.0004 0.0005 0.0011 0.0000
C 0.354 0.679 2.001 0.000 0.000 0.000 0.0009 -0.0001 -0.0004 0.0000
C 0.807 -0.310 -0.307 0.000 0.000 0.000 -0.0009 -0.0003 -0.0004 0.0000
C 3.337 -0.804 -1.220 0.000 0.000 0.000 0.0058 -0.0007 -0.0006 0.0000
C 3.937 -1.851 -3.458 0.000 0.000 0.000 0.0689 -0.0109 -0.0132 0.0000
C 2.100 -2.667 -5.471 0.000 0.000 0.000 0.0028 -0.0006 -0.0026 0.0000
O 0.113 -0.918 -5.931 0.000 0.000 0.000 0.0007 -0.0002 0.0009 0.0000
H -6.741 2.078 4.554 0.000 0.000 0.000 -0.0002 -0.0002 -0.0001 0.0000
H -1.220 2.631 6.556 0.000 0.000 0.000 0.0000 0.0001 0.0002 0.0000
H -3.717 0.711 1.673 0.000 0.000 0.000 -0.0004 -0.0001 -0.0003 0.0000
H 1.926 1.145 3.232 0.000 0.000 0.000 -0.0001 0.0000 0.0000 0.0000
H -0.765 -0.757 -1.536 0.000 0.000 0.000 -0.0002 0.0000 -0.0001 0.0000
H 4.866 -0.305 0.049 0.000 0.000 0.000 -0.0003 0.0000 0.0000 0.0000
H 6.314 -2.238 -3.942 0.396 -0.066 -0.081 -0.0773 0.0126 0.0158 0.0164
H 1.166 -4.418 -4.918 0.000 0.000 0.000 0.0001 -0.0002 0.0005 0.0000
H 3.134 -3.054 -7.214 0.000 0.000 0.000 -0.0003 0.0000 0.0003 0.0000
H 0.867 0.690 -6.299 0.000 0.000 0.000 0.0002 0.0002 -0.0002 0.0000

Sum of the work: 0.0164 hartree. Energy above the relaxed shape: 0.0201 hartree